# Conformers of COC(=O)c1nc(Cl)nc(/C=N\OP(C)C)n1, computed (isolated molecules, atoms numbered as in the SMILES, hydrogens last, from a machine-learned potential, ±0.4 kJ/mol)

conformer: shape, relative energy (kJ/mol)
1: C1-O2-C3-O4 0°; O2-C3-C5-N6 13°; N9-C10-C11-N12 -172°; C11-N12-O13-P14 -177°; N12-O13-P14-C15 88°, 0.0
2: C1-O2-C3-O4 0°; O2-C3-C5-N6 21°; N9-C10-C11-N12 -166°; C11-N12-O13-P14 -178°; N12-O13-P14-C15 -172°, 0.1
3: C1-O2-C3-O4 0°; O2-C3-C5-N6 -1°; N9-C10-C11-N12 13°; C11-N12-O13-P14 -178°; N12-O13-P14-C15 -49°, 0.7
4: C1-O2-C3-O4 0°; O2-C3-C5-N6 -2°; N9-C10-C11-N12 4°; C11-N12-O13-P14 -180°; N12-O13-P14-C15 -175°, 1.5
5: C1-O2-C3-O4 0°; O2-C3-C5-N6 172°; N9-C10-C11-N12 1°; C11-N12-O13-P14 -180°; N12-O13-P14-C15 -176°, 2.0